# Enthalpies of isomers, computed (isolated molecules, 298.15 K)

## C2H7NO2 (±0.011 eV)

{"isomer": "CC(N)(O)O", "enthalpy_above_the_lowest_of_these_ev": 0.000}
{"isomer": "NCC(O)O", "enthalpy_above_the_lowest_of_these_ev": 0.384}
{"isomer": "N[C@H](O)CO", "enthalpy_above_the_lowest_of_these_ev": 0.583}
{"isomer": "OCNCO", "enthalpy_above_the_lowest_of_these_ev": 0.793}
{"isomer": "C[C@H](N)OO", "enthalpy_above_the_lowest_of_these_ev": 2.906}

## C18H25F3O (±0.014 eV)

{"isomer": "OCC[C@]1(CCCc2ccccc2)CCCC[C@@H]1C(F)(F)F", "enthalpy_above_the_lowest_of_these_ev": 0.000}
{"isomer": "OCC[C@]1(CCCc2ccccc2)CCCC[C@H]1C(F)(F)F", "enthalpy_above_the_lowest_of_these_ev": 0.006}

## C12H20 (±0.01 eV)

{"isomer": "C1CC[C@H]2CC[C@]23CCC[C@@H]3C1", "enthalpy_above_the_lowest_of_these_ev": 0.000}
{"isomer": "C1CC[C@H]2CC[C@]23CCC[C@H]3C1", "enthalpy_above_the_lowest_of_these_ev": 0.042}
{"isomer": "C1CC[C@H]2CC[C@@]23CCC[C@H]3C1", "enthalpy_above_the_lowest_of_these_ev": 0.089}
{"isomer": "C1CC[C@H]2CC[C@@]23CCC[C@@H]3C1", "enthalpy_above_the_lowest_of_these_ev": 0.876}

## C10H15NO (±0.01 eV)

{"isomer": "N[C@@H]1CC[C@@H](c2ccco2)CC1", "enthalpy_above_the_lowest_of_these_ev": 0.000}
{"isomer": "N[C@@H]1CC[C@H](c2ccco2)CC1", "enthalpy_above_the_lowest_of_these_ev": 0.041}

## C12H14N6O3S2 (±0.014 eV)

{"isomer": "O=C(O[C@H]1NC[C@H](Cc2ccncn2)[C@@]1(S)NO)c1nncs1", "enthalpy_above_the_lowest_of_these_ev": 0.000}
{"isomer": "O=C(O[C@H]1NC[C@@H](Cc2ccncn2)[C@@]1(S)NO)c1nncs1", "enthalpy_above_the_lowest_of_these_ev": 0.039}
{"isomer": "O=C(O[C@H]1NC[C@@H](Cc2ccncn2)[C@]1(S)NO)c1nncs1", "enthalpy_above_the_lowest_of_these_ev": 0.054}
{"isomer": "O=C(O[C@H]1NC[C@H](Cc2ccncn2)[C@]1(S)NO)c1nncs1", "enthalpy_above_the_lowest_of_these_ev": 0.089}

## C9H16O3 (±0.01 eV)

{"isomer": "C=C(C)C[C@H](O)[C@@H](O)CC(C)=O", "enthalpy_above_the_lowest_of_these_ev": 0.000}
{"isomer": "C=C(C)C[C@H](O)[C@H](O)CC(C)=O", "enthalpy_above_the_lowest_of_these_ev": 0.013}

## C12H12O (±0.01 eV)

{"isomer": "O=C/C=C/[C@H]1C[C@H]1c1ccccc1", "enthalpy_above_the_lowest_of_these_ev": 0.000}
{"isomer": "O=C/C=C/[C@H]1C[C@@H]1c1ccccc1", "enthalpy_above_the_lowest_of_these_ev": 0.056}
{"isomer": "O=C/C=C\\[C@H]1C[C@@H]1c1ccccc1", "enthalpy_above_the_lowest_of_these_ev": 0.111}
{"isomer": "O=C/C=C\\[C@H]1C[C@H]1c1ccccc1", "enthalpy_above_the_lowest_of_these_ev": 0.119}

## C10H18N2S (±0.02 eV)

{"isomer": "C1C[C@H]2NC[C@H]3CSC[C@@H]3[C@H]2CN1", "enthalpy_above_the_lowest_of_these_ev": 0.000}
{"isomer": "C1C[C@]23NCSCC[C@@H]2CC[C@@H]3N1", "enthalpy_above_the_lowest_of_these_ev": 0.190}
{"isomer": "C1CNC[C@H]2CC[C@H]3NC[C@@]23SC1", "enthalpy_above_the_lowest_of_these_ev": 1.197}
{"isomer": "C=C[C@H]1CC[C@H]2C[C@@H](NN)CS[C@@H]21", "enthalpy_above_the_lowest_of_these_ev": 1.347}